# Calculated tautomers (gas phase, 298.15 K, machine-learned potential, ±2 kJ/mol)

tautomer A: tautomer B, ΔH (A to B) (kJ/mol), ΔG (A to B) (kJ/mol)
- C=C(O)CC1=CC(=O)OC1=O: CC(=O)CC1=CC(=O)OC1=O, -47.0, -52.3
- CC(=O)C=C1CC(=O)OC1=O: CC(=O)CC1=CC(=O)OC1=O, -3.0, -4.6
- C=C(O)C=C1CC(=O)OC1=O: CC(=O)CC1=CC(=O)OC1=O, -37.8, -41.9
- CC(=O)C=C1C=C(O)OC1=O: CC(=O)CC1=CC(=O)OC1=O, -64.5, -66.3
- CC(=O)N=C1CC(=O)OC1=O: CC(=O)NC1=CC(=O)OC1=O, -72.6, -71.7
- C=C(O)N=C1C=C(O)OC1=O: CC(=O)NC1=CC(=O)OC1=O, -189.7, -192.9
- CC(O)=NC1=CC(=O)OC1=O: CC(=O)NC1=CC(=O)OC1=O, -50.0, -53.2
- C=C(O)N=C1CC(=O)OC1=O: CC(=O)NC1=CC(=O)OC1=O, -132.9, -136.8
- C=C(O)OC1=CC(=O)OC1=O: CC(=O)OC1=CC(=O)OC1=O, -108.4, -111.9
- N=C(O)C1=CC(=O)OC1=O: NC(=O)C1=CC(=O)OC1=O, -52.8, -53.5
- N=C1C=CC(=C2CC(=O)OC2=O)C=C1: Nc1ccc(C2=CC(=O)OC2=O)cc1, -85.4, -85.5
- N=C1C=CC(C2=CC(=O)OC2=O)=CC1: Nc1ccc(C2=CC(=O)OC2=O)cc1, -118.5, -116.8
- N=C1C=CC(=C2C=C(O)OC2=O)C=C1: Nc1ccc(C2=CC(=O)OC2=O)cc1, -142.8, -143.0
- O=C1C=C(C=C(O)O)C(=O)O1: O=C(O)CC1=CC(=O)OC1=O, -40.0, -45.2
- O=C(O)C=C1CC(=O)OC1=O: O=C(O)CC1=CC(=O)OC1=O, -5.4, -6.3
- O=C(O)C=C1C=C(O)OC1=O: O=C(O)CC1=CC(=O)OC1=O, -65.2, -66.5
- C#CC1CC(Br)=C(O)O1: C#CC1CC(Br)C(=O)O1, -97.8, -95.9
- C#CC1=C(O)OC(Br)C1: C#CC1CC(Br)OC1=O, -66.2, -65.6
- C#CC1=C(O)OC(C#C)C1: C#CC1CC(C#C)C(=O)O1, -67.4, -66.3
- C#CC1CC(C#N)=C(O)O1: C#CC1CC(C#N)C(=O)O1, -62.3, -61.7
- C#CC1=C(O)OC(C#N)C1: C#CC1CC(C#N)OC1=O, -64.2, -63.5
- C#CC1CC(=C(O)O)C(=O)O1: C#CC1CC(C(=O)O)C(=O)O1, -40.8, -41.8
- C#CC1CC(C(=O)O)=C(O)O1: C#CC1CC(C(=O)O)C(=O)O1, -39.6, -40.0